Distorted molecules: computed positions (bohr) and forces (hartree/bohr, ±0.00018); atoms in the order of the SMILES, hydrogens last

# COC(=O)[C@H](O)/C=C\c1ccc(C(F)(F)F)cc1

Energy above the relaxed shape: 0.0135 hartree

C1: at (4.124, -4.903, -4.437); force (0.0177, 0.0077, 0.0190)
O2: at (3.092, -3.551, -2.272); force (-0.0136, -0.0020, -0.0219)
C3: at (4.311, -3.882, -0.134); force (0.0050, -0.0003, -0.0047)
O4: at (6.197, -5.115, 0.041); force (0.0184, -0.0127, 0.0066)
C5: at (3.146, -2.525, 2.044); force (0.0135, 0.0303, 0.0126)
O6: at (4.789, -2.676, 4.217); force (-0.0127, -0.0034, -0.0204)
C7: at (0.649, -3.542, 2.632); force (-0.0378, -0.0204, 0.0196)
C8: at (-1.667, -2.472, 2.494); force (0.0505, 0.0326, -0.0318)
C9: at (-2.196, 0.056, 1.377); force (-0.0045, 0.0028, 0.0038)
C10: at (-3.984, 1.565, 2.641); force (0.0110, 0.0235, -0.0317)
C11: at (-4.590, 3.974, 1.744); force (0.0218, -0.0118, -0.0170)
C12: at (-3.363, 4.872, -0.454); force (0.0011, 0.0027, 0.0088)
C13: at (-3.942, 7.477, -1.380); force (-0.0108, 0.0185, 0.0280)
F14: at (-3.330, 9.273, 0.382); force (0.0010, -0.0115, -0.0051)
F15: at (-2.730, 8.112, -3.444); force (0.0058, -0.0010, -0.0150)
F16: at (-6.426, 7.825, -1.767); force (0.0002, -0.0048, -0.0048)
C17: at (-1.526, 3.468, -1.693); force (-0.0242, -0.0282, 0.0282)
C18: at (-1.045, 1.011, -0.822); force (0.0042, -0.0044, 0.0086)
H19: at (4.251, -6.907, -4.025); force (-0.0029, 0.0001, -0.0006)
H20: at (2.950, -4.484, -6.016); force (-0.0116, 0.0018, -0.0067)
H21: at (6.026, -4.178, -4.780); force (-0.0022, -0.0028, -0.0004)
H22: at (2.948, -0.523, 1.488); force (0.0032, -0.0057, 0.0026)
H23: at (6.131, -3.787, 3.664); force (0.0014, 0.0001, 0.0027)
H24: at (0.662, -5.405, 3.515); force (0.0045, 0.0026, -0.0015)
H25: at (-3.223, -3.418, 3.185); force (-0.0296, -0.0217, 0.0155)
H26: at (-4.843, 0.927, 4.293); force (-0.0128, -0.0120, 0.0247)
H27: at (-5.880, 5.169, 2.723); force (-0.0086, 0.0050, 0.0046)
H28: at (-0.699, 4.098, -3.364); force (0.0136, 0.0118, -0.0221)
H29: at (0.265, -0.218, -1.805); force (-0.0016, 0.0037, -0.0018)

# CC(=O)CC(=O)c1ccccc1

Energy above the relaxed shape: 0.0653 hartree

C1: at (-4.708, -0.111, -4.475); force (0.0009, 0.0007, -0.0006)
C2: at (-4.287, -0.336, -1.678); force (-0.0067, -0.0091, -0.0015)
O3: at (-4.832, -2.212, -0.487); force (0.0013, 0.0021, -0.0007)
C4: at (-3.107, 1.952, -0.388); force (-0.0368, -0.0118, 0.0306)
C5: at (-0.441, 1.827, -0.614); force (0.0743, 0.1322, -0.1835)
O6: at (0.447, 3.306, -2.764); force (-0.0433, -0.0693, 0.0999)
C7: at (1.491, 0.628, 0.650); force (0.0068, -0.0369, 0.0444)
C8: at (0.658, -1.161, 2.400); force (0.0111, -0.0112, 0.0125)
C9: at (2.404, -2.490, 3.846); force (-0.0009, -0.0023, 0.0010)
C10: at (4.973, -2.020, 3.571); force (-0.0014, -0.0016, 0.0016)
C11: at (5.812, -0.235, 1.825); force (-0.0044, 0.0016, -0.0028)
C12: at (4.079, 1.074, 0.360); force (0.0052, 0.0048, -0.0047)
H13: at (-3.034, 0.663, -5.392); force (0.0002, 0.0004, 0.0009)
H14: at (-5.198, -1.940, -5.262); force (-0.0001, 0.0002, 0.0007)
H15: at (-6.247, 1.220, -4.808); force (-0.0001, 0.0002, 0.0002)
H16: at (-3.932, 3.671, -1.156); force (0.0095, 0.0002, -0.0013)
H17: at (-3.461, 1.824, 1.630); force (-0.0145, -0.0010, 0.0030)
H18: at (-1.334, -1.565, 2.602); force (-0.0002, 0.0004, 0.0001)
H19: at (1.757, -3.891, 5.183); force (0.0003, -0.0002, 0.0004)
H20: at (6.324, -3.041, 4.714); force (-0.0002, 0.0001, -0.0001)
H21: at (7.809, 0.129, 1.614); force (-0.0002, 0.0004, -0.0005)
H22: at (4.684, 2.457, -1.013); force (-0.0008, 0.0003, 0.0003)